A distorted molecule, calculated positions (Å), relaxed positions (Å), forces (kJ/mol/Å, ±0.9) and work on the way back, half of force times distance (kJ/mol). Atoms in the order of the SMILES, hydrogens last

## O=[N+]([O-])c1ccc(CBr)cc1

O1: at (-2.669, -0.311, -2.573); relaxed (-2.719, -0.342, -2.568); force (43.1, -2.0, 9.6); work (-1.0)
N2: at (-1.665, -0.992, -2.304); relaxed (-1.722, -0.990, -2.290); force (-261.9, 457.2, 230.4); work (9.5)
O3: at (-1.369, -1.953, -2.848); relaxed (-1.354, -1.995, -2.880); force (188.1, -530.9, -309.3); work (17.5)
C4: at (-0.874, -0.563, -1.181); relaxed (-0.902, -0.527, -1.162); force (89.4, 113.1, 133.3); work (2.1)
C5: at (0.318, -1.236, -0.803); relaxed (0.245, -1.234, -0.836); force (-259.1, 1.6, -185.6); work (12.5)
C6: at (1.033, -0.742, 0.230); relaxed (1.012, -0.788, 0.230); force (198.4, -65.6, 140.0); work (-0.6)
C7: at (0.717, 0.364, 1.000); relaxed (0.636, 0.344, 0.953); force (-518.8, -18.2, -321.8); work (28.8)
C8: at (1.459, 0.806, 2.083); relaxed (1.474, 0.823, 2.089); force (182.2, 96.1, 325.5); work (3.2)
Br9: at (2.821, 1.999, 1.475); relaxed (2.822, 2.093, 1.456); force (81.6, 101.5, -36.5); work (5.2)
C10: at (-0.544, 1.005, 0.641); relaxed (-0.525, 1.031, 0.598); force (158.5, -142.7, -127.8); work (2.4)
C11: at (-1.295, 0.573, -0.483); relaxed (-1.305, 0.601, -0.464); force (10.9, 82.8, 104.9); work (2.1)
H12: at (0.521, -2.145, -1.361); relaxed (0.516, -2.106, -1.408); force (42.0, 17.5, 27.9); work (-0.4)
H13: at (1.918, -1.293, 0.540); relaxed (1.914, -1.320, 0.500); force (4.2, 3.2, -15.4); work (0.3)
H14: at (2.073, 0.077, 2.584); relaxed (2.032, 0.020, 2.557); force (-16.7, -65.9, 1.1); work (2.2)
H15: at (0.917, 1.334, 2.871); relaxed (0.896, 1.362, 2.830); force (-14.1, -2.0, -41.1); work (1.0)
H16: at (-0.861, 1.907, 1.092); relaxed (-0.816, 1.913, 1.154); force (-16.1, 61.7, 72.6); work (2.1)
H17: at (-2.190, 1.198, -0.729); relaxed (-2.205, 1.116, -0.757); force (88.3, -107.4, -7.6); work (3.8)

Sum of the work: 90.5 kJ/mol. Energy above the relaxed shape: 86.6 kJ/mol